Geometry and vibrations of O=C(Nc1nnsn1)[C@@]1(/C=N\c2cnc(SCO)s2)CNCS1, C10H11N7O2S4, calculated (gas phase, Å, at the energy minimum)

34
O=C(Nc1nnsn1)[C@@]1(/C=N\c2cnc(SCO)s2)CNCS1
C 1.87 0.25 0.61
C 0.31 1.23 -2.74
H -2.27 3.06 -3.54
C 1.44 2.14 -0.68
S -2.52 -1.30 3.11
H -0.59 3.51 -3.91
H 1.66 -1.00 -1.15
H 1.36 -4.11 0.68
H -0.59 2.00 1.14
H -0.51 -3.56 1.78
C 1.65 -0.91 -0.07
C 0.10 1.76 -1.29
O -1.28 -0.19 -1.03
C -1.55 0.36 1.78
N 2.18 1.52 0.15
N 1.45 -2.03 0.70
H 1.15 1.77 -3.19
H -1.62 0.89 -3.17
C 1.51 -1.73 1.97
N -2.17 0.12 3.88
H 0.53 0.17 -2.72
S 1.21 -2.86 3.26
C -1.23 2.87 -3.32
C 0.32 -4.10 2.25
N -1.99 -0.87 1.64
C -0.77 0.77 -0.51
N -0.88 1.49 -3.52
N -0.97 1.13 0.80
S 1.87 -0.07 2.31
O 1.11 -4.78 1.34
H -0.07 -4.82 2.98
N -1.64 0.93 3.03
S -0.90 3.28 -1.52
H 1.80 3.10 -1.03

Harmonic vibrations (cm^-1): 23, 31, 37, 38, 48, 75, 79, 92, 108, 127, 137, 147, 157, 178, 211, 236, 247, 291, 314, 322, 346, 361, 385, 392, 446, 456, 505, 508, 522, 546, 550, 582, 599, 606, 630, 645, 659, 674, 681, 691, 737, 740, 748, 762, 836, 847, 855, 862, 882, 915, 930, 934, 947, 1010, 1027, 1053, 1062, 1075, 1101, 1129, 1166, 1174, 1178, 1182, 1212, 1232, 1260, 1281, 1306, 1326, 1334, 1338, 1353, 1408, 1441, 1455, 1474, 1479, 1495, 1510, 1543, 1552, 1568, 1668, 1772, 3047, 3059, 3088, 3121, 3136, 3148, 3163, 3236, 3523, 3611, 3700
Zero-point energy: 614 kJ/mol
Entropy at 298.15 K (vibrations below 60 cm^-1 counted as 60): 649.1 J/(mol K)
Rotational constants (GHz): 0.330, 0.148, 0.130